Geometry and vibrations, calculated (isolated molecules, Å, at the energy minimum)

C[C@H](CS)[C@H]1CC[C@H](S(=O)(=O)[C@@H]2CCC[C@H]2OC(F)(F)F)C1, C14H23F3O3S2:

Harmonic vibrations (cm^-1): 19, 22, 28, 35, 43, 70, 82, 90, 107, 126, 137, 156, 170, 199, 203, 216, 234, 244, 254, 278, 289, 309, 336, 363, 370, 399, 431, 445, 477, 485, 525, 532, 554, 588, 616, 630, 641, 681, 694, 728, 743, 762, 822, 828, 864, 868, 887, 911, 915, 934, 935, 939, 947, 958, 969, 978, 987, 1016, 1046, 1051, 1080, 1087, 1100, 1117, 1131, 1134, 1155, 1166, 1169, 1182, 1185, 1202, 1204, 1231, 1248, 1260, 1264, 1281, 1283, 1283, 1288, 1299, 1315, 1323, 1328, 1329, 1337, 1342, 1352, 1357, 1360, 1372, 1380, 1387, 1389, 1417, 1418, 1474, 1492, 1497, 1498, 1500, 1508, 1516, 1518, 1519, 2701, 3008, 3035, 3049, 3054, 3054, 3055, 3062, 3063, 3071, 3076, 3078, 3086, 3104, 3104, 3105, 3108, 3116, 3119, 3121, 3124, 3131, 3138
Zero-point energy: 231.6 kcal/mol
Entropy at 298.15 K (vibrations below 60 cm^-1 counted as 60): 664.5 J/(mol K)
Rotational constants (GHz): 0.368, 0.143, 0.115

45
C[C@H](CS)[C@H]1CC[C@H](S(=O)(=O)[C@@H]2CCC[C@H]2OC(F)(F)F)C1 C14H23F3O3S2
O -1.519 -0.634 -2.647
H 0.301 1.274 -2.339
F 1.792 -1.036 1.919
C -1.433 1.409 -0.238
H -2.066 1.130 0.602
H -0.924 1.332 2.482
O -1.984 -1.680 -0.443
C 0.778 2.446 -0.570
H 1.644 0.602 -1.397
H -0.115 2.571 3.430
H 1.032 -1.633 -2.201
H 0.069 -0.022 0.413
O 2.178 -1.865 -0.112
S -2.552 5.231 0.947
H 1.487 2.343 0.254
C -0.197 2.144 2.431
C 0.688 1.120 -1.330
H -1.210 -3.337 -2.669
H 0.090 4.038 1.480
H 0.770 1.713 2.178
H -2.770 3.020 1.695
H 0.287 -2.361 0.576
C -0.629 3.214 1.430
C 0.305 -2.164 -1.589
H -1.000 -4.457 -0.523
C 2.636 -1.729 1.136
F 2.843 -2.898 1.749
H 1.135 3.257 -1.201
H 0.456 -3.706 -3.087
C -0.209 -3.456 -2.262
H -1.986 3.999 2.920
H -2.073 1.497 -1.117
H 1.222 -4.593 0.586
F 3.780 -1.071 1.090
C -0.120 -4.517 -1.163
C -0.642 2.722 -0.023
H 2.025 -4.306 -0.964
C -0.355 0.357 -0.519
H -0.056 -5.528 -1.559
C 1.124 -4.108 -0.381
C 0.944 -2.599 -0.261
H -1.106 3.507 -0.618
S -1.063 -1.043 -1.348
C -1.989 3.766 1.857
H -1.590 6.052 1.382

C[C@H](CS)[C@H]1CC[C@@H](S(=O)(=O)[C@H]2CCC[C@H]2OC(F)(F)F)C1, C14H23F3O3S2:

Harmonic vibrations (cm^-1): 4, 24, 36, 45, 47, 52, 57, 87, 112, 123, 143, 161, 167, 177, 196, 210, 227, 243, 252, 259, 282, 302, 335, 356, 375, 418, 432, 437, 486, 502, 508, 556, 574, 592, 621, 629, 636, 683, 698, 728, 740, 777, 788, 832, 843, 869, 880, 900, 911, 927, 935, 958, 963, 971, 978, 980, 992, 1013, 1024, 1047, 1062, 1066, 1075, 1117, 1126, 1144, 1158, 1164, 1173, 1177, 1196, 1218, 1224, 1238, 1249, 1254, 1268, 1272, 1282, 1289, 1293, 1297, 1310, 1314, 1322, 1330, 1333, 1348, 1349, 1358, 1359, 1367, 1371, 1392, 1402, 1416, 1420, 1472, 1490, 1492, 1497, 1501, 1505, 1511, 1514, 1522, 2704, 3015, 3028, 3038, 3039, 3050, 3054, 3057, 3068, 3072, 3081, 3101, 3102, 3106, 3108, 3110, 3121, 3125, 3128, 3128, 3139, 3142, 3156
Zero-point energy: 231.6 kcal/mol
Entropy at 298.15 K (vibrations below 60 cm^-1 counted as 60): 669.0 J/(mol K)
Rotational constants (GHz): 0.295, 0.178, 0.146

45
C[C@H](CS)[C@H]1CC[C@@H](S(=O)(=O)[C@H]2CCC[C@H]2OC(F)(F)F)C1 C14H23F3O3S2
H -0.514 -0.918 0.318
H -2.370 3.758 1.658
H 0.486 3.523 0.459
H -0.358 -3.645 -2.479
H 0.859 -2.697 -0.681
H -2.235 -2.479 -3.623
C -1.261 2.265 0.495
H -2.544 2.120 2.252
H -2.633 -3.658 -1.578
H -2.321 -2.211 -0.642
C 0.403 -1.992 -1.384
F 0.772 0.917 4.556
H 1.091 -0.849 -3.083
H -0.692 -1.724 -4.001
H -1.788 -0.963 -2.851
H -0.817 2.730 3.785
C 0.987 0.299 3.391
C -1.851 -3.100 -1.064
O 0.286 0.826 2.382
S 1.361 1.723 -0.532
H -0.581 -0.081 -1.241
H -0.332 4.088 2.778
C 0.030 -0.725 -0.606
H 1.505 2.517 2.445
C 1.380 -0.046 -0.333
C 2.379 -0.628 -1.374
H -0.672 -3.293 1.010
H -1.492 1.208 0.403
F 2.306 0.342 3.173
O 0.820 2.021 -1.830
H -1.639 2.771 -0.389
C -0.759 -2.716 -2.063
H 1.733 -0.217 0.679
C -1.838 2.824 1.820
C -0.630 3.040 2.761
F 0.632 -0.969 3.519
C 0.502 2.240 2.130
C 1.513 -1.482 -2.301
C 0.246 2.472 0.650
O 2.668 2.206 -0.176
C -1.400 -1.921 -3.199
H 2.933 0.146 -1.901
H 2.076 -2.285 -2.777
S -1.343 -4.198 0.289
H 3.104 -1.244 -0.845

CP(C)[C@]1(CC(=O)c2cccnc2)C[C@H]2CCSC[C@H]21, C16H22NOPS:

Harmonic vibrations (cm^-1): 27, 35, 42, 56, 88, 92, 124, 135, 148, 173, 186, 195, 223, 231, 245, 255, 281, 294, 330, 350, 355, 389, 395, 414, 445, 461, 481, 552, 564, 611, 634, 664, 686, 715, 720, 727, 742, 768, 781, 797, 818, 828, 847, 868, 875, 888, 918, 953, 961, 965, 967, 986, 1000, 1011, 1019, 1031, 1040, 1051, 1067, 1077, 1095, 1108, 1127, 1128, 1157, 1170, 1213, 1223, 1227, 1248, 1258, 1270, 1272, 1278, 1294, 1302, 1316, 1324, 1330, 1343, 1348, 1371, 1377, 1396, 1450, 1466, 1469, 1477, 1480, 1482, 1491, 1492, 1498, 1509, 1521, 1616, 1636, 1732, 3026, 3029, 3032, 3033, 3043, 3048, 3055, 3063, 3065, 3081, 3096, 3105, 3107, 3112, 3114, 3124, 3126, 3127, 3161, 3175, 3200, 3214
Zero-point energy: 220.5 kcal/mol
Entropy at 298.15 K (vibrations below 60 cm^-1 counted as 60): 605.7 J/(mol K)
Rotational constants (GHz): 0.418, 0.202, 0.164

42
CP(C)[C@]1(CC(=O)c2cccnc2)C[C@H]2CCSC[C@H]21 C16H22NOPS
H -2.696 1.147 0.444
C -2.094 -1.458 0.735
P 2.044 -0.923 1.122
H -0.893 1.129 -4.185
H 1.067 -0.758 3.396
H 2.832 -0.632 3.368
C -3.370 0.439 2.359
H -1.989 -2.528 0.554
C 1.915 -0.336 2.857
C 1.917 0.918 -2.329
H 1.360 -1.518 -1.293
C 0.365 -0.569 0.408
H 0.993 -2.985 1.979
H -2.341 -0.991 -0.216
C 0.920 2.272 -4.466
H -0.589 -1.472 2.232
H 1.888 -3.268 0.470
C -0.980 0.648 1.646
H 2.859 3.207 -4.424
H -4.371 0.857 2.272
C 2.202 2.481 -3.962
C 0.113 1.335 -3.848
H -3.066 0.494 3.404
H 0.575 2.835 -5.321
H -0.594 0.902 2.635
C 0.031 0.952 0.522
C 1.893 -2.730 1.418
H 2.348 0.410 -1.475
C 0.347 -1.240 -0.991
C -2.383 1.204 1.489
N 2.703 1.829 -2.912
C -0.842 -0.871 1.357
S -3.489 -1.325 1.888
H -0.464 1.356 -0.362
H -0.246 -2.152 -0.950
C 0.619 0.632 -2.755
C -0.252 -0.372 -2.076
H 1.860 0.751 2.884
H 2.763 -3.064 1.983
H 0.869 1.609 0.764
H -2.402 2.259 1.768
O -1.423 -0.473 -2.391

N#CC/C=C(/CF)C1CC1, C8H10FN:

Harmonic vibrations (cm^-1): 38, 79, 84, 114, 181, 211, 252, 282, 334, 364, 426, 519, 544, 636, 752, 801, 831, 873, 903, 925, 943, 974, 1035, 1062, 1074, 1100, 1102, 1126, 1134, 1183, 1211, 1228, 1261, 1279, 1321, 1351, 1408, 1446, 1474, 1477, 1504, 1516, 1734, 2294, 3043, 3069, 3091, 3128, 3139, 3147, 3152, 3194, 3235, 3248
Zero-point energy: 102.7 kcal/mol
Entropy at 298.15 K (vibrations below 60 cm^-1 counted as 60): 421.2 J/(mol K)
Rotational constants (GHz): 1.520, 0.971, 0.670

20
N#CC/C=C(/CF)C1CC1 C8H10FN
H 2.104 0.556 -1.731
H 1.867 -0.502 -0.267
H 0.037 -1.441 -1.574
N 1.127 -3.611 0.411
H -1.849 -1.344 0.869
C -0.510 -1.947 -0.783
H -1.308 -2.526 -1.249
H 1.563 1.490 1.166
C 0.263 1.007 -0.572
H 1.804 2.591 -0.266
C 0.401 -2.888 -0.124
H -0.758 1.650 1.945
C -1.464 1.251 1.215
C -0.767 0.329 0.261
H -1.903 2.090 0.670
C 1.460 1.637 0.101
C 1.638 0.428 -0.766
C -1.097 -0.962 0.192
H -0.133 1.572 -1.408
F -2.476 0.619 1.909

N#CC/C=C(\CF)C1CC1, C8H10FN:

Harmonic vibrations (cm^-1): 29, 45, 60, 83, 185, 195, 275, 303, 325, 359, 465, 482, 558, 661, 744, 802, 831, 868, 924, 937, 946, 956, 1014, 1049, 1054, 1077, 1089, 1137, 1142, 1192, 1205, 1230, 1260, 1278, 1322, 1372, 1408, 1435, 1473, 1474, 1517, 1521, 1729, 2297, 3062, 3067, 3124, 3138, 3144, 3154, 3164, 3173, 3234, 3247
Zero-point energy: 102.7 kcal/mol
Entropy at 298.15 K (vibrations below 60 cm^-1 counted as 60): 428.9 J/(mol K)
Rotational constants (GHz): 1.668, 0.811, 0.607

20
N#CC/C=C(\CF)C1CC1 C8H10FN
C -1.067 -1.090 0.230
H 2.655 0.846 -0.175
H -1.022 -2.150 0.442
C 0.262 -0.426 0.191
H -2.886 -1.386 -0.995
H 0.027 0.335 -1.731
C 1.794 2.420 -1.231
H 0.468 -0.297 2.311
C 0.683 0.266 -0.872
C 1.997 0.982 -1.029
H 2.523 0.597 -1.905
C 1.058 -0.602 1.447
C -2.216 -0.631 -0.614
C -2.225 -0.359 0.865
H -2.048 0.661 1.174
H 2.000 -0.060 1.447
F 1.357 -1.953 1.613
N 1.612 3.550 -1.392
H -2.902 -0.920 1.490
H -2.069 0.215 -1.267

Nc1cncs1, C3H4N2S:

Harmonic vibrations (cm^-1): 168, 260, 341, 506, 563, 604, 698, 720, 752, 782, 830, 876, 1108, 1136, 1260, 1286, 1379, 1475, 1574, 1659, 3222, 3235, 3543, 3639
Zero-point energy: 45.2 kcal/mol
Entropy at 298.15 K (vibrations below 60 cm^-1 counted as 60): 313.2 J/(mol K)
Rotational constants (GHz): 5.473, 3.304, 2.067

10
Nc1cncs1 C3H4N2S
N 0.342 -0.824 1.703
H 1.103 -1.484 1.717
H -0.078 1.841 0.726
S -0.140 -1.335 -0.928
H 0.509 -0.095 2.380
H -0.705 -0.043 -2.945
C 0.084 -0.300 0.434
N -0.476 1.188 -1.258
C -0.495 0.059 -1.892
C -0.143 0.993 0.063